# Bonds broken and formed, computed (gas phase, 298.15 K, bond dissociation enthalpies in kcal/mol, from a machine-learned potential, ±0.5 kcal/mol)

N=C(N)CCF + Cl -> NCl + N=CCCF: ΔH 42.7 kcal/mol
  broken: N-C in N=C(N)CCF 96.9, Cl-H in Cl 103.0
  formed: N-Cl in NCl 61.3, C-H in N=CCCF 95.9

CSCC(C)C[N+](=O)[O-] + ClCl -> CSCC(C)Cl + O=[N+]([O-])CCl: ΔH -14.4 kcal/mol
  broken: C-C in CSCC(C)C[N+](=O)[O-] 88.8, Cl-Cl in ClCl 57.8
  formed: C-Cl in CSCC(C)Cl 83.8, C-Cl in O=[N+]([O-])CCl 77.2

CC(C)C=CC=N + BrBr -> CC(C)(Br)C=CC=N + Br: ΔH -14.1 kcal/mol
  broken: C-H in CC(C)C=CC=N 78.9, Br-Br in BrBr 46.0
  formed: C-Br in CC(C)(Br)C=CC=N 51.8, H-Br in Br 87.2